Calculated geometry of c1ccc(O[C@@H]2CC[C@H]2c2ccncc2)cc1, C15H15NO (isolated molecules, Å, at the energy minimum)

32
C15H15NO
C 0.557 -2.928 2.733
C 0.904 -1.636 2.367
C 0.115 -0.907 1.477
C -1.036 -1.487 0.956
O -1.887 -0.872 0.082
C -1.619 0.452 -0.303
C -2.718 1.055 -1.178
C -1.610 1.751 -1.997
C -0.602 0.705 -1.453
C 0.799 1.122 -1.148
C 1.891 0.385 -1.594
C 3.176 0.796 -1.262
N 3.445 1.875 -0.524
C 2.393 2.582 -0.099
C 1.074 2.255 -0.383
C -1.392 -2.787 1.319
C -0.597 -3.500 2.201
H 1.176 -3.485 3.420
H 1.799 -1.181 2.766
H 0.418 0.090 1.197
H -1.398 1.077 0.567
H -3.197 0.264 -1.751
H -3.473 1.667 -0.693
H -1.387 2.746 -1.615
H -1.727 1.801 -3.075
H -0.606 -0.177 -2.095
H 1.745 -0.509 -2.186
H 4.034 0.230 -1.603
H 2.620 3.455 0.500
H 0.277 2.880 -0.001
H -2.291 -3.213 0.898
H -0.880 -4.507 2.476

Rotational constants (GHz): 0.644, 0.378, 0.264